# Proton affinities of CC(C)(C)CC(O)CN, computed (gas phase, 298.15 K, ±0.02 eV)

ion formed: atom; proton affinity (eV)
- CC(C)(C)CC(O)C[NH3+]: N; 9.723